Proton affinities (computed, isolated molecules, 298.15 K, ±0.02 eV):

**COC(=O)PC**

| ion formed | atom | proton affinity (eV) |
| --- | --- | --- |
| COC(=O)[PH2+]C | P | 8.849 |
| COC(=[OH+])PC | O | 8.577 |

**COCPCC1CO1**

| ion formed | atom | proton affinity (eV) |
| --- | --- | --- |
| COC[PH2+]CC1CO1 | P | 9.449 |
| C[OH+]CPCC1CO1 | O | 9.256 |

**COCPCCl**

| ion formed | atom | proton affinity (eV) |
| --- | --- | --- |
| COC[PH2+]CCl | P | 9.013 |
| C[OH+]CPCCl | O | 8.566 |

**COPC**

| ion formed | atom | proton affinity (eV) |
| --- | --- | --- |
| CO[PH2+]C | P | 9.434 |
| C[OH+]PC | O | 8.262 |

**COPCC(=O)O**

| ion formed | atom | proton affinity (eV) |
| --- | --- | --- |
| CO[PH2+]CC(=O)O | P | 9.289 |
| COPCC(O)=[OH+] | O | 8.831 |

**COPCC1CCC1**

| ion formed | atom | proton affinity (eV) |
| --- | --- | --- |
| CO[PH2+]CC1CCC1 | P | 9.613 |
| C[OH+]PCC1CCC1 | O | 8.450 |

**CP(C)CPC1CCC1**

| ion formed | atom | proton affinity (eV) |
| --- | --- | --- |
| C[PH+](C)CPC1CCC1 | P | 10.067 |
| CP(C)C[PH2+]C1CCC1 | P | 9.785 |

**CP(C)PCB(O)O**

| ion formed | atom | proton affinity (eV) |
| --- | --- | --- |
| C[PH+](C)PCB(O)O | P | 9.993 |
| CP(C)[PH2+]CB(O)O | P | 9.659 |
| CP(C)PCB(O)[OH2+] | O | 8.226 |

**CP(C)PCCC#N**

| ion formed | atom | proton affinity (eV) |
| --- | --- | --- |
| C[PH+](C)PCCC#N | P | 9.769 |
| CP(C)[PH2+]CCC#N | P | 9.221 |
| CP(C)PCCC#[NH+] | N | 8.425 |

**CP(C)PCS(C)(=O)=O**

| ion formed | atom | proton affinity (eV) |
| --- | --- | --- |
| C[PH+](C)PCS(C)(=O)=O | P | 9.894 |
| CP(C)[PH2+]CS(C)(=O)=O | P | 9.230 |

**CPB(O)O**

| ion formed | atom | proton affinity (eV) |
| --- | --- | --- |
| C[PH2+]B(O)O | P | 9.357 |
| CPB(O)[OH2+] | O | 7.803 |

**CPBr**

| ion formed | atom | proton affinity (eV) |
| --- | --- | --- |
| C[PH2+]Br | P | 8.648 |